# Computed bond dissociation enthalpy by substituent (isolated molecules, 298.15 K, ±0.5 kcal/mol)

substituent: molecule | product | bond dissociation enthalpy (kcal/mol)
methoxymethyl: COCCC(=O)OC(C)C | C[CH]OC(=O)CCOC + [CH3] | 89.9
trimethylsilyl: CC(C)OC(=O)C[Si](C)(C)C | [CH3] + C[CH]OC(=O)C[Si](C)(C)C | 89.6
cyanomethyl: CC(C)OC(=O)CCC#N | [CH3] + C[CH]OC(=O)CCC#N | 90.1
dihydroxyboryl: CC(C)OC(=O)CB(O)O | [CH3] + C[CH]OC(=O)CB(O)O | 90.0
oxiranyl: CC(C)OC(=O)CC1CO1 | [CH3] + C[CH]OC(=O)CC1CO1 | 89.8
4-chlorophenyl: CC(C)OC(=O)Cc1ccc(Cl)cc1 | [CH3] + C[CH]OC(=O)Cc1ccc(Cl)cc1 | 90.2
fluoro: CC(C)OC(=O)CF | [CH3] + C[CH]OC(=O)CF | 90.2
cyclobutyl: CC(C)OC(=O)CC1CCC1 | [CH3] + C[CH]OC(=O)CC1CCC1 | 89.6
difluoromethyl: CC(C)OC(=O)CC(F)F | [CH3] + C[CH]OC(=O)CC(F)F | 90.3
silyl: CC(C)OC(=O)C[SiH3] | [CH3] + C[CH]OC(=O)C[SiH3] | 89.8
2-oxopropyl: CC(=O)CCC(=O)OC(C)C | C[CH]OC(=O)CCC(C)=O + [CH3] | 89.9
bromo: CC(C)OC(=O)CBr | [CH3] + C[CH]OC(=O)CBr | 90.2
methylsulfonyl: CC(C)OC(=O)CS(C)(=O)=O | [CH3] + C[CH]OC(=O)CS(C)(=O)=O | 90.6
ethynyl: C#CCC(=O)OC(C)C | C#CCC(=O)O[CH]C + [CH3] | 89.8
4-(trifluoromethyl)phenyl: CC(C)OC(=O)Cc1ccc(C(F)(F)F)cc1 | [CH3] + C[CH]OC(=O)Cc1ccc(C(F)(F)F)cc1 | 90.3
trifluoromethoxy: CC(C)OC(=O)COC(F)(F)F | [CH3] + C[CH]OC(=O)COC(F)(F)F | 90.5
isopropyl: CC(C)CC(=O)OC(C)C | C[CH]OC(=O)CC(C)C + [CH3] | 89.7
methylthio: CSCC(=O)OC(C)C | C[CH]OC(=O)CSC + [CH3] | 90.0
phenoxy: CC(C)OC(=O)COc1ccccc1 | [CH3] + C[CH]OC(=O)COc1ccccc1 | 90.4
acetoxy: CC(=O)OCC(=O)OC(C)C | C[CH]OC(=O)COC(C)=O + [CH3] | 90.3
hydroxymethyl: CC(C)OC(=O)CCO | [CH3] + C[CH]OC(=O)CCO | 90.0
4-aminophenyl: CC(C)OC(=O)Cc1ccc(N)cc1 | [CH3] + C[CH]OC(=O)Cc1ccc(N)cc1 | 90.0
dimethylphosphino: CC(C)OC(=O)CP(C)C | [CH3] + C[CH]OC(=O)CP(C)C | 89.7
carboxymethyl: CC(C)OC(=O)CCC(=O)O | [CH3] + C[CH]OC(=O)CCC(=O)O | 90.0
2-thienyl: CC(C)OC(=O)Cc1cccs1 | [CH3] + C[CH]OC(=O)Cc1cccs1 | 90.4
methyl: CCC(=O)OC(C)C | C[CH]OC(=O)CC + [CH3] | 89.6
nitro: CC(C)OC(=O)C[N+](=O)[O-] | [CH3] + C[CH]OC(=O)C[N+](=O)[O-] | 90.9
H: CC(=O)OC(C)C | C[CH]OC(C)=O + [CH3] | 89.6
4-pyridyl: CC(C)OC(=O)Cc1ccncc1 | [CH3] + C[CH]OC(=O)Cc1ccncc1 | 90.2
2-furyl: CC(C)OC(=O)Cc1ccco1 | [CH3] + C[CH]OC(=O)Cc1ccco1 | 89.9
isopropenyl: C=C(C)CC(=O)OC(C)C | C=C(C)CC(=O)O[CH]C + [CH3] | 89.6
chloromethyl: CC(C)OC(=O)CCCl | [CH3] + C[CH]OC(=O)CCCl | 89.9
4-cyanophenyl: CC(C)OC(=O)Cc1ccc(C#N)cc1 | [CH3] + C[CH]OC(=O)Cc1ccc(C#N)cc1 | 90.3
amino: CC(C)OC(=O)CN | [CH3] + C[CH]OC(=O)CN | 89.8
methylsulfinyl: CC(C)OC(=O)CS(C)=O | [CH3] + C[CH]OC(=O)CS(C)=O | 90.4
hydroxy: CC(C)OC(=O)CO | [CH3] + C[CH]OC(=O)CO | 90.3
4-nitrophenyl: CC(C)OC(=O)Cc1ccc([N+](=O)[O-])cc1 | [CH3] + C[CH]OC(=O)Cc1ccc([N+](=O)[O-])cc1 | 90.3
tert-butyl: CC(C)OC(=O)CC(C)(C)C | [CH3] + C[CH]OC(=O)CC(C)(C)C | 89.7
methoxycarbonyl: COC(=O)CC(=O)OC(C)C | C[CH]OC(=O)CC(=O)OC + [CH3] | 90.1
propargyl: C#CCCC(=O)OC(C)C | C#CCCC(=O)O[CH]C + [CH3] | 89.8